# Bond dissociation enthalpies (calculated, gas phase, 298.15 K, some bonds left out, machine-learned potential, ±0.5 kcal/mol)

## CC(=O)Oc1cccc(N)n1

bond	radicals formed	bond dissociation enthalpy (kcal/mol)
C-C	methyl radical ([CH3]) + Nc1cccc(O[C]=O)n1	91.9
C-O	acetyl radical (C[C]=O) + Nc1cccc([O])n1	76.5
C-O	CC([O])=O + Nc1ccc[c]n1	98.7
C-N	CC(=O)Oc1ccc[c]n1 + amino radical ([NH2])	106.2
C-H	[CH2]C(=O)Oc1cccc(N)n1 + hydrogen atom ([H])	98.6
C-H	CC(=O)Oc1[c]ccc(N)n1 + hydrogen atom ([H])	115.5
C-H	CC(=O)Oc1c[c]cc(N)n1 + hydrogen atom ([H])	112.7
C-H	CC(=O)Oc1cc[c]c(N)n1 + hydrogen atom ([H])	114.1
N-H	CC(=O)Oc1cccc([NH])n1 + hydrogen atom ([H])	94.9

## CC(C)c1cc(C#N)on1

bond	radicals formed	bond dissociation enthalpy (kcal/mol)
C-C	methyl radical ([CH3]) + C[CH]c1cc(C#N)on1	79.6
C-C	isopropyl radical (C[CH]C) + N#Cc1c[c]no1	109.4
C-C	CC(C)c1c[c]on1 + [C]#N	134.2
C-H	[CH2]C(C)c1cc(C#N)on1 + hydrogen atom ([H])	102.2
C-H	C[C](C)c1cc(C#N)on1 + hydrogen atom ([H])	87.8
C-H	CC(C)c1[c]c(C#N)on1 + hydrogen atom ([H])	121.9

## CC(=O)NCC(C)(C)C(C)C

bond	radicals formed	bond dissociation enthalpy (kcal/mol)
C-C	methyl radical ([CH3]) + CC(C)C(C)(C)CN[C]=O	88.2
C-N	acetyl radical (C[C]=O) + CC(C)C(C)(C)C[NH]	96.7
C-N	CC([NH])=O + [CH2]C(C)(C)C(C)C	96.6
C-C	[CH2]NC(C)=O + C[C](C)C(C)C	80.2
C-C	C[C](CNC(C)=O)C(C)C + methyl radical ([CH3])	86.3
C-C	C[C](C)CNC(C)=O + isopropyl radical (C[CH]C)	83.5
C-C	C[CH]C(C)(C)CNC(C)=O + methyl radical ([CH3])	86.4
C-H	[CH2]C(=O)NCC(C)(C)C(C)C + hydrogen atom ([H])	98.5
N-H	CC(=O)[N]CC(C)(C)C(C)C + hydrogen atom ([H])	106.6
C-H	CC(=O)N[CH]C(C)(C)C(C)C + hydrogen atom ([H])	94.0
C-H	[CH2]C(C)(CNC(C)=O)C(C)C + hydrogen atom ([H])	101.8
C-H	C[C](C)C(C)(C)CNC(C)=O + hydrogen atom ([H])	96.4
C-H	[CH2]C(C)C(C)(C)CNC(C)=O + hydrogen atom ([H])	101.0

## N#CC1CCC(S)C1

bond	radicals formed	bond dissociation enthalpy (kcal/mol)
C-C	[C]#N + SC1C[CH]CC1	117.4
C-S	N#CC1C[CH]CC1 + sulfanyl radical ([SH])	71.5
C-H	N#C[C]1CCC(S)C1 + hydrogen atom ([H])	88.6
C-H	N#CC1[CH]CC(S)C1 + hydrogen atom ([H])	98.3
C-H	N#CC1C[CH]C(S)C1 + hydrogen atom ([H])	96.1
C-H	N#CC1CC[C](S)C1 + hydrogen atom ([H])	91.5
S-H	N#CC1CCC([S])C1 + hydrogen atom ([H])	87.7
C-H	N#CC1[CH]C(S)CC1 + hydrogen atom ([H])	97.3

## C[Si](C)(C)c1nnc[nH]1

bond	radicals formed	bond dissociation enthalpy (kcal/mol)
C-Si	methyl radical ([CH3]) + C[Si](C)c1nnc[nH]1	92.3
C-Si	C[Si](C)C + [c]1nnc[nH]1	112.7
C-H	[CH2][Si](C)(C)c1nnc[nH]1 + hydrogen atom ([H])	101.0
C-H	C[Si](C)(C)c1nn[c][nH]1 + hydrogen atom ([H])	118.4
N-H	C[Si](C)(C)C1=NN=C[N]1 + hydrogen atom ([H])	103.6

## O=C(NCCl)NCCc1ccccc1

bond	radicals formed	bond dissociation enthalpy (kcal/mol)
C-N	O=[C]NCCc1ccccc1 + [NH]CCl	95.7
C-N	[NH]C(=O)NCCc1ccccc1 + [CH2]Cl	91.4
C-Cl	[CH2]NC(=O)NCCc1ccccc1 + chlorine atom ([Cl])	80.1
C-N	O=[C]NCCl + [NH]CCc1ccccc1	98.6
C-N	[NH]C(=O)NCCl + [CH2]Cc1ccccc1	95.3
C-C	[CH2]NC(=O)NCCl + benzyl radical ([CH2]c1ccccc1)	74.5
C-C	[CH2]CNC(=O)NCCl + phenyl radical ([c]1ccccc1)	105.8
N-H	O=C([N]CCl)NCCc1ccccc1 + hydrogen atom ([H])	105.8
C-H	O=C(N[CH]Cl)NCCc1ccccc1 + hydrogen atom ([H])	96.4
N-H	O=C([N]CCc1ccccc1)NCCl + hydrogen atom ([H])	104.8
C-H	O=C(N[CH]Cc1ccccc1)NCCl + hydrogen atom ([H])	95.1
C-H	O=C(NCCl)NC[CH]c1ccccc1 + hydrogen atom ([H])	91.7
C-H	O=C(NCCl)NCCc1[c]cccc1 + hydrogen atom ([H])	112.9
C-H	O=C(NCCl)NCCc1c[c]ccc1 + hydrogen atom ([H])	112.7
C-H	O=C(NCCl)NCCc1cc[c]cc1 + hydrogen atom ([H])	112.9

## NCC(N)C(=O)O

bond	radicals formed	bond dissociation enthalpy (kcal/mol)
C-N	amino radical ([NH2]) + [CH2]C(N)C(=O)O	89.4
C-C	[CH2]N + N[CH]C(=O)O	66.1
C-N	NC[CH]C(=O)O + amino radical ([NH2])	83.4
C-C	N[CH]CN + O=[C]O	86.7
C-O	NCC(N)[C]=O + hydroxyl radical ([OH])	110.1
N-H	[NH]CC(N)C(=O)O + hydrogen atom ([H])	101.6
C-H	N[CH]C(N)C(=O)O + hydrogen atom ([H])	93.0
C-H	NC[C](N)C(=O)O + hydrogen atom ([H])	80.2
N-H	[NH]C(CN)C(=O)O + hydrogen atom ([H])	102.6

## C#CC=CC(=O)O

bond	radicals formed	bond dissociation enthalpy (kcal/mol)
C-C	[C]#C + [CH]=CC(=O)O	139.0
C-C	[CH]=CC#C + O=[C]O	106.4
C-O	C#CC=C[C]=O + hydroxyl radical ([OH])	109.0
C-H	[C]#CC=CC(=O)O + hydrogen atom ([H])	133.9
C-H	C#C[C]=CC(=O)O + hydrogen atom ([H])	102.7
C-H	C#CC=[C]C(=O)O + hydrogen atom ([H])	114.4
O-H	C#CC=CC([O])=O + hydrogen atom ([H])	110.4